Electron affinities of radicals, computed (gas phase, 298.15 K, machine-learned potential, ±2 kJ/mol):

radical	anion	electron affinity (kJ/mol)
[N-]=[N+]=CC(=O)[CH]C(F)F	[N-]=[N+]=CC(=O)[CH-]C(F)F	264